# Computed enthalpies of isomers (gas phase, 298.15 K)

## C6H14O3SSi (±2 kJ/mol)

isomer	relative enthalpy (kJ/mol)
C[Si](C)(C)O/C=C/S(C)(=O)=O	0.0
C[Si](C)(C)COC(=O)OCS	13.0
C[Si](C)(C)CC(=O)S(C)(=O)=O	53.1
CS(=O)(=O)CO[SiH2]C1CCC1	156.0
C[Si](C)(C)[C@@H]1O[C@H]1S(C)(=O)=O	178.9
C[C@@H](C[SiH3])OC(=O)C[S@@](C)=O	181.9

## C7H15NO (±1.7 kJ/mol)

isomer	relative enthalpy (kJ/mol)
CC[C@@H](N)CCC(C)=O	0.0
CC(=O)[C@@H](N)CC(C)C	0.6
C=C(C)[C@@H](N)CCCO	74.6
COC[C@@H](N)CC1CC1	150.6

## C8H10N2 (±0.8 kJ/mol)

isomer	relative enthalpy (kJ/mol)
N/C=C\c1cccc(N)c1	0.0
N/C=C/c1cccc(N)c1	2.6

## C8H10O (±1.7 kJ/mol)

isomer	relative enthalpy (kJ/mol)
C#C[C@@H]1C=CCC[C@H]1O	0.0
C=CCO/C=C/C#CC	98.3

## C18H27N3 (±1.3 kJ/mol)

isomer	relative enthalpy (kJ/mol)
CN(c1cccnc1)[C@@H]1CC[C@@H]2[C@H](CC[C@@H]3CCN[C@H]32)C1	0.0
CN(c1cccnc1)[C@@H]1CC[C@@H]2[C@H](CC[C@H]3CCN[C@H]32)C1	10.5
CN(c1cccnc1)[C@@H]1CC[C@@H]2[C@@H](CC[C@H]3CCN[C@@H]32)C1	13.0
CN(c1cccnc1)[C@@H]1CC[C@H]2[C@@H](CC[C@@H]3CCN[C@H]32)C1	54.0

## C10H12F2O (±2 kJ/mol)

isomer	relative enthalpy (kJ/mol)
OC[C@@H](CC(F)F)c1ccccc1	0.0
COc1ccc(CCC(F)F)cc1	27.2
Cc1ccc(COCC(F)F)cc1	41.6
COC[C@@H](c1ccccc1)C(F)F	48.4
CC(=O)C[C@H]1C=C[C@H](C(F)F)C=C1	72.4
CC(=O)C/C=C/C=C/C=C/C(F)F	138.2
C#C[C@@H]1CCCC[C@H]1C(=O)C(F)F	172.2
C=C/C=C(/C(=O)C(F)F)C1CCC1	206.0

## C6H8F2S (±0.8 kJ/mol)

isomer	relative enthalpy (kJ/mol)
C=C(/C=C/C(F)F)SC	0.0
C=C(/C=C\C(F)F)SC	8.6

## C10H7F3N6O2 (±1.3 kJ/mol)

isomer	relative enthalpy (kJ/mol)
O/N=C\c1c(/C(=C\NO)C(F)(F)F)ncc2cnnnc12	0.0
O/N=C/c1c(/C(=C\NO)C(F)(F)F)ncc2cnnnc12	4.2
O/N=C/c1c(/C(=C/NO)C(F)(F)F)ncc2cnnnc12	15.8
O/N=C\c1c(/C(=C/NO)C(F)(F)F)ncc2cnnnc12	16.0